**Conformers, calculated (isolated molecules, atoms numbered as in the SMILES, hydrogens last, machine-learned potential, ±0.1 kcal/mol)**

C[C@@]1(Nc2ncc([Si](C)(C)C)[nH]2)[C@H](B(O)O)C[C@@H]2NCOC[C@@]21F

conformer: shape | relative energy (kcal/mol)
- 1: C1-C2-N3-C4 120°; C2-N3-C4-N5 111°; C6-C7-Si8-C9 129°; C2-C13-B14-O15 47°; C13-B14-O15-H41 169°; C17 on C18 equatorial; F24 on C23 equatorial; C2 on C23 axial; hydrogen bond N3-H···O21 2.00 Å; hydrogen bond N19-H···N5 2.18 Å | 0.00
- 2: C1-C2-N3-C4 -48°; C2-N3-C4-N5 2°; C6-C7-Si8-C9 -122°; C2-C13-B14-O15 113°; C13-B14-O15-H41 -1°; C17 on C18 equatorial; F24 on C23 equatorial; C2 on C23 axial; hydrogen bond N3-H···O16 2.03 Å | 0.54
- 3: C1-C2-N3-C4 167°; C2-N3-C4-N5 -19°; C6-C7-Si8-C9 121°; C2-C13-B14-O15 -157°; C13-B14-O15-H41 14°; C17 on C18 axial; F24 on C23 axial; C2 on C23 equatorial | 2.77

CC(=O)C[C@@H]1NC(=O)[C@@H]1C(F)(F)F

- 1: C1-C2-C4-C5 -175°; C2-C4-C5-N6 -66°; C7-C9-C10-F11 -163° | 0.00
- 2: C1-C2-C4-C5 -180°; C2-C4-C5-N6 -66°; C7-C9-C10-F11 -43° | 0.04
- 3: C1-C2-C4-C5 -160°; C2-C4-C5-N6 -178°; C7-C9-C10-F11 79° | 1.80

COC/C=C/C=C/C=C\c1ccc(F)cc1

- 1: C1-O2-C3-C4 -70°; O2-C3-C4-C5 120°; C4-C5-C6-C7 179°; C6-C7-C8-C9 -177°; C8-C9-C10-C11 40° | 0.00
- 2: C1-O2-C3-C4 179°; O2-C3-C4-C5 -2°; C4-C5-C6-C7 180°; C6-C7-C8-C9 -176°; C8-C9-C10-C11 -142° | 0.04
- 3: C1-O2-C3-C4 178°; O2-C3-C4-C5 130°; C4-C5-C6-C7 -179°; C6-C7-C8-C9 176°; C8-C9-C10-C11 142° | 0.35
- 4: C1-O2-C3-C4 -81°; O2-C3-C4-C5 -9°; C4-C5-C6-C7 -179°; C6-C7-C8-C9 176°; C8-C9-C10-C11 142° | 0.59
- 5: C1-O2-C3-C4 72°; O2-C3-C4-C5 113°; C4-C5-C6-C7 -179°; C6-C7-C8-C9 -175°; C8-C9-C10-C11 -143° | 1.52